Computed bond dissociation enthalpy by substituent (gas phase, 298.15 K, machine-learned potential, ±0.5 kcal/mol)

substituent,molecule,product,bond dissociation enthalpy (kcal/mol)
methoxy,COCC(=O)CS,COCC(=O)[CH]S + [H],80.6
dimethylamino,CN(C)CC(=O)CS,CN(C)CC(=O)[CH]S + [H],81.0
tert-butyl,CC(C)(C)CC(=O)CS,CC(C)(C)CC(=O)[CH]S + [H],81.2
vinyl,C=CCC(=O)CS,C=CCC(=O)[CH]S + [H],81.6
methyl,CCC(=O)CS,CCC(=O)[CH]S + [H],81.8
phenyl,O=C(CS)Cc1ccccc1,O=C([CH]S)Cc1ccccc1 + [H],81.9
methoxycarbonyl,COC(=O)CC(=O)CS,COC(=O)CC(=O)[CH]S + [H],82.0
carbamoyl,NC(=O)CC(=O)CS,NC(=O)CC(=O)[CH]S + [H],82.2

substituent,molecule,product,bond dissociation enthalpy (kcal/mol)
trifluoromethoxy,N#CC(COC(F)(F)F)C(=O)O,[C]#N + O=C(O)[CH]COC(F)(F)F,108.6
4-cyanophenyl,N#Cc1ccc(CC(C#N)C(=O)O)cc1,N#Cc1ccc(C[CH]C(=O)O)cc1 + [C]#N,108.9
cyanomethyl,N#CCCC(C#N)C(=O)O,N#CCC[CH]C(=O)O + [C]#N,109.1
phenoxy,N#CC(COc1ccccc1)C(=O)O,[C]#N + O=C(O)[CH]COc1ccccc1,109.2
4-fluorophenyl,N#CC(Cc1ccc(F)cc1)C(=O)O,[C]#N + O=C(O)[CH]Cc1ccc(F)cc1,109.3
2-hydroxyethyl,N#CC(CCCO)C(=O)O,[C]#N + O=C(O)[CH]CCCO,109.5
dimethylamino,CN(C)CC(C#N)C(=O)O,CN(C)C[CH]C(=O)O + [C]#N,110.2
acetamido,CC(=O)NCC(C#N)C(=O)O,CC(=O)NC[CH]C(=O)O + [C]#N,111.0

substituent,molecule,product,bond dissociation enthalpy (kcal/mol)
methylthio,CSCNCSC,[CH2]SC + CSC[NH],76.7
formyl,CSCNCC=O,CSC[NH] + [CH2]C=O,77.3
acetyl,CSCNCC(C)=O,CSC[NH] + [CH2]C(C)=O,79.2
amino,CSCNCN,CSC[NH] + [CH2]N,79.5
H,CNCSC,[CH3] + CSC[NH],82.2
isopropyl,CSCNCC(C)C,CSC[NH] + [CH2]C(C)C,83.6
aminomethyl,CSCNCCN,CSC[NH] + [CH2]CN,84.5
methylsulfonyl,CSCNCS(C)(=O)=O,CSC[NH] + [CH2]S(C)(=O)=O,87.2